Reaction enthalpies from bond strengths (calculated, gas phase, 298.15 K, bond dissociation enthalpies in kcal/mol, machine-learned potential, ±0.6 kcal/mol)

CS(=O)(=O)CC(=O)SCC(N)=O + hydrogen peroxide (OO) → hydroxylamine (NO) + CS(=O)(=O)CC(=O)SCC(=O)O: ΔH -20.1 kcal/mol
  broken: N-C in CS(=O)(=O)CC(=O)SCC(N)=O 102.2, O-O in hydrogen peroxide (OO) 50.1
  formed: N-O in hydroxylamine (NO) 63.6, C-O in CS(=O)(=O)CC(=O)SCC(=O)O 108.8

CS(=O)CSC(=O)CC1CCC1 + hydrogen chloride (Cl) → CS(=O)CSC(=O)CCl + cyclobutane (C1CCC1): ΔH 14.5 kcal/mol
  broken: C-C in CS(=O)CSC(=O)CC1CCC1 86.0, Cl-H in hydrogen chloride (Cl) 103.0
  formed: C-Cl in CS(=O)CSC(=O)CCl 74.7, C-H in cyclobutane (C1CCC1) 99.8

CSC(=O)CC(F)F + hydrogen chloride (Cl) → O=C(Cl)CC(F)F + methanethiol (CS): ΔH 9.2 kcal/mol
  broken: C-S in CSC(=O)CC(F)F 76.3, Cl-H in hydrogen chloride (Cl) 103.0
  formed: C-Cl in O=C(Cl)CC(F)F 84.0, S-H in methanethiol (CS) 86.1